Electron affinities of radicals (computed, isolated molecules, 298.15 K, ±0.5 kcal/mol)

| radical | anion | electron affinity (kcal/mol) |
| --- | --- | --- |
| [NH]CCC(=O)C=CCN | [NH-]CCC(=O)C=CCN | 30.4 |
| N[CH]C(=O)C=CCN | N[CH-]C(=O)C=CCN | 33.7 |
| [NH]CC(=O)C=CCN | [NH-]CC(=O)C=CCN | 34.7 |
| NCC=CC(=O)[CH]O | NCC=CC(=O)[CH-]O | 42.2 |
| NCC=CC(=O)[CH]F | NCC=CC(=O)[CH-]F | 46.3 |
| NC[CH]C(=O)C=CCN | NCC=CC(=O)[CH-]CN | 49.5 |
| NCC=CC(=O)C[O] | NCC=CC(=O)C[O-] | 55.1 |
| NCC=CC(=O)[CH]C(F)(F)F | NCC=CC(=O)[CH-]C(F)(F)F | 66.3 |